Computed reaction thermochemistry (isolated molecules, 298.15 K, from a machine-learned potential, ±0.7 kcal/mol)

reaction: type; heat of reaction (kcal/mol); Gibbs energy of reaction (kcal/mol); log10 K
OCC(Br)OC(F)(F)F + methane, C -> CC(Br)OC(F)(F)F + methanol, CO: exchange of groups with methane; 5.5; 3.4; -2.5
FC(F)CC=S + methane, C -> CCC=S + FCF: exchange of groups with methane; 6.8; 5.1; -3.7
COCOCC(C)C + methane, C -> propane, CCC + CCOCOC: exchange of groups with methane; 4.6; 2.5; -1.8
CCc1cccc(NCBr)c1 + chlorine, ClCl -> CCc1ccc(Cl)c(NCBr)c1 + hydrogen chloride, Cl: chlorination of the aromatic ring; -30.2; -29.6; 21.7
CC(C=O)CCCc1ccccc1 + hydrogen peroxide, OO -> CC(CCCc1ccccc1)C(=O)O + water, O: oxidation of the C(=O)-H group with hydrogen peroxide; -88.8; -87.3; 64.0
CN(C)CN=CCc1ccccc1 + chlorine, ClCl -> CN(C)CN=CCc1cccc(Cl)c1 + hydrogen chloride, Cl: chlorination of the aromatic ring; -29.2; -28.5; 20.9